# Computed bonds broken and formed (isolated molecules, 298.15 K, bond dissociation enthalpies in kJ/mol, ±2 kJ/mol)

C=CCCOS(=O)(=O)O + ClCl → O=S(=O)(O)OCCCl + C=CCl: ΔH -81 kJ/mol
  broken: C-C in C=CCCOS(=O)(=O)O 425, Cl-Cl in ClCl 242
  formed: C-Cl in O=S(=O)(O)OCCCl 352, C-Cl in C=CCl 396